## Bond dissociation enthalpy by substituent (computed, gas phase, 298.15 K, machine-learned potential, ±0.03 eV)

substituent,molecule,product,bond dissociation enthalpy (eV)
acetoxy,CC(=O)OCc1cccc(P(=O)(O)O)c1,CC(=O)OCc1cc[c]c(P(=O)(O)O)c1 + [H],4.918
hydroxy,O=P(O)(O)c1cccc(CO)c1,O=P(O)(O)c1[c]ccc(CO)c1 + [H],4.921
carboxy,O=C(O)Cc1cccc(P(=O)(O)O)c1,O=C(O)Cc1cc[c]c(P(=O)(O)O)c1 + [H],4.923
methoxycarbonyl,COC(=O)Cc1cccc(P(=O)(O)O)c1,COC(=O)Cc1cc[c]c(P(=O)(O)O)c1 + [H],4.923
acetyl,CC(=O)Cc1cccc(P(=O)(O)O)c1,CC(=O)Cc1cc[c]c(P(=O)(O)O)c1 + [H],4.925
H,Cc1cccc(P(=O)(O)O)c1,Cc1cc[c]c(P(=O)(O)O)c1 + [H],4.925
benzyl,O=P(O)(O)c1cccc(CCc2ccccc2)c1,O=P(O)(O)c1[c]ccc(CCc2ccccc2)c1 + [H],4.927
methoxy,COCc1cccc(P(=O)(O)O)c1,COCc1cc[c]c(P(=O)(O)O)c1 + [H],4.928